Reaction energies, calculated (isolated molecules, 298.15 K, machine-learned potential, ±0.7 kcal/mol)

reaction,heat of reaction (kcal/mol),Gibbs energy of reaction (kcal/mol)
O=C(OC(F)(F)F)C1CC1 + [H][H] ⇌ CCCC(=O)OC(F)(F)F,-34.5,-26.7
O=C(OC(F)(F)F)C1CC1 + O ⇌ O=C(O)C1CC1 + OC(F)(F)F,-6.5,-8.1
CSc1ccc(OC(C)=O)nn1 + ClCl ⇌ CSc1ccc(OC(=O)CCl)nn1 + Cl,-22.4,-21.5
CSc1ccc(OC(C)=O)nn1 + ClCl ⇌ CSc1cc(Cl)c(OC(C)=O)nn1 + Cl,-27.2,-26.7
Nc1ccc(C=NO)cc1 + ClCl ⇌ Nc1ccc(C=NO)cc1Cl + Cl,-30.3,-29.6
Nc1ccc(C=NO)cc1 + [H][H] ⇌ Nc1ccc(CNO)cc1,-10.8,-2.4